**Geometry (calculated, isolated molecules, Å, at the energy minimum)**

31
C10H18O2Si
O -1.6082 -2.2067 -0.0615
C -0.1255 3.5083 -1.5586
H 2.7935 -0.6843 0.6086
H 2.1977 -2.8998 1.4070
H 1.2169 -0.6349 3.2744
H 0.2113 4.0281 -0.6611
H -2.0787 1.4522 -3.1668
H -0.5832 -1.8661 2.2226
H -1.7012 2.2124 1.0334
H -0.4428 0.8766 -3.4849
C 1.9608 -1.0764 2.6255
H 0.6930 3.5249 -2.2800
C 1.8632 -0.7394 1.1573
C 0.7927 0.1434 0.6611
C -0.5454 -2.6565 0.2803
C 0.8152 0.7982 -0.5088
C -2.0081 1.7390 0.0998
H -0.9553 4.0741 -1.9850
C 0.0445 -2.5542 1.6626
H -0.0445 -3.5355 2.1328
H 2.9440 -1.1744 3.0589
O 0.2580 -3.3372 -0.5622
H -0.1935 -3.3465 -1.4155
H 1.7150 0.6935 -1.1146
H -2.3219 0.7166 0.3179
C 1.4927 -2.1221 1.6620
C -1.2318 0.9183 -2.7324
Si -0.6389 1.7533 -1.1684
H -2.8772 2.2810 -0.2767
H -0.0918 0.2169 1.2889
H -1.5505 -0.1027 -2.5167

Structure: C[Si](C)(C)/C=C/[C@H]1C[C@H]1CC(=O)O